**Calculated conformers (gas phase, atoms numbered as in the SMILES, hydrogens last, ±0.4 kJ/mol)**

**C#CCC(=O)NCCN**

{"conformer": "1", "shape": "C2-C3-C4-O5 179°; C3-C4-N6-C7 -180°; C4-N6-C7-C8 146°; N6-C7-C8-N9 56°; C7-C8-N9-H18 73°", "energy_above_the_lowest_kj_per_mol": 0.00}
{"conformer": "2", "shape": "C2-C3-C4-O5 175°; C3-C4-N6-C7 -180°; C4-N6-C7-C8 -85°; N6-C7-C8-N9 -60°; C7-C8-N9-H18 73°", "energy_above_the_lowest_kj_per_mol": 2.67}
{"conformer": "3", "shape": "C2-C3-C4-O5 -177°; C3-C4-N6-C7 179°; C4-N6-C7-C8 82°; N6-C7-C8-N9 61°; C7-C8-N9-H18 -61°", "energy_above_the_lowest_kj_per_mol": 5.30}

**C#CCC(=O)NCCl**

{"conformer": "1", "shape": "C2-C3-C4-O5 -178°; C3-C4-N6-C7 -174°; C4-N6-C7-Cl8 91°", "energy_above_the_lowest_kj_per_mol": 0.00}
{"conformer": "2", "shape": "C2-C3-C4-O5 -115°; C3-C4-N6-C7 15°; C4-N6-C7-Cl8 76°", "energy_above_the_lowest_kj_per_mol": 13.51}
{"conformer": "3", "shape": "C2-C3-C4-O5 115°; C3-C4-N6-C7 15°; C4-N6-C7-Cl8 98°", "energy_above_the_lowest_kj_per_mol": 21.06}
{"conformer": "4", "shape": "C2-C3-C4-O5 -1°; C3-C4-N6-C7 15°; C4-N6-C7-Cl8 75°", "energy_above_the_lowest_kj_per_mol": 21.78}